## Calculated dissociation curves (isolated molecules, molecules kept rigid in the shapes that they have in contact, zero with the same shapes far apart, from a machine-learned potential, ±0.4 kJ/mol)

### chloride ([Cl-]) and acetylene (C#C), Cl···H

distance (Å)	interaction energy (kJ/mol)
1.85	-29
2.05	-44
2.25	-47
2.45	-45
2.65	-41
2.95	-34
3.25	-28
3.75	-20
4.25	-14
5.25	-8
6.25	-5
8.25	-2

### hydrosulfide ([SH-]) and acetic acid (CC(=O)O), S···H

distance (Å)	interaction energy (kJ/mol)
1.56	-59
1.76	-95
1.96	-104
2.16	-99
2.36	-90
2.66	-73
2.96	-58
3.46	-40
3.96	-28
4.96	-14
5.96	-8
7.96	-3

### CC#CCCl and benzene (c1ccccc1), Cl···C

distance (Å)	interaction energy (kJ/mol)
3.48	-14
3.68	-17
3.88	-18
4.08	-18
4.28	-16
4.58	-14
4.88	-12
5.38	-9
5.88	-7
6.88	-3
7.88	-1
9.88	0

### 1-butene (C=CCC) and aniline (Nc1ccccc1), C···H

distance (Å)	interaction energy (kJ/mol)
2.18	-10
2.38	-15
2.58	-16
2.78	-15
2.98	-14
3.28	-11
3.58	-9
4.08	-5
4.58	-3
5.58	-1
6.58	-1
8.58	0